## Isomers, calculated (gas phase, 298.15 K)

### C4H7NO2S (±1.5 kJ/mol)

{"isomer": "CSC(=O)CC(N)=O", "enthalpy_above_the_lowest_of_these_kj_per_mol": 0}
{"isomer": "COC(=O)CC(N)=S", "enthalpy_above_the_lowest_of_these_kj_per_mol": 43}
{"isomer": "O=C(O)[C@H]1CCSN1", "enthalpy_above_the_lowest_of_these_kj_per_mol": 70}
{"isomer": "CSCC(O)(O)C#N", "enthalpy_above_the_lowest_of_these_kj_per_mol": 112}

### C5H8ClNO2 (±0.8 kJ/mol)

{"isomer": "O=N[C@H](CCCl)[C@H]1CO1", "enthalpy_above_the_lowest_of_these_kj_per_mol": 0}
{"isomer": "O=N[C@H](CCCl)[C@@H]1CO1", "enthalpy_above_the_lowest_of_these_kj_per_mol": 1}

### C17H32F2N2 (±1.3 kJ/mol)

{"isomer": "CC(C)(C)C(F)(F)[C@]12NCCC[C@@]1(C(C)(C)C)CC[C@H]2N", "enthalpy_above_the_lowest_of_these_kj_per_mol": 0}
{"isomer": "CC(C)(C)C(F)(F)[C@]12NCCC[C@@]1(C(C)(C)C)CC[C@@H]2N", "enthalpy_above_the_lowest_of_these_kj_per_mol": 21}
{"isomer": "CC(C)(C)C(F)(F)[C@]12NCCC[C@]1(C(C)(C)C)CC[C@H]2N", "enthalpy_above_the_lowest_of_these_kj_per_mol": 90}
{"isomer": "CC(C)(C)C(F)(F)[C@]12NCCC[C@]1(C(C)(C)C)CC[C@@H]2N", "enthalpy_above_the_lowest_of_these_kj_per_mol": 96}

### C11H14N2O2 (±3 kJ/mol)

{"isomer": "CC(=O)NC[C@H](C=O)c1ccc(N)cc1", "enthalpy_above_the_lowest_of_these_kj_per_mol": 0}
{"isomer": "CC(=O)NC[C@H](CC=O)c1ccncc1", "enthalpy_above_the_lowest_of_these_kj_per_mol": 32}
{"isomer": "C/N=C(\\CC(=O)OC)c1ccc(N)cc1", "enthalpy_above_the_lowest_of_these_kj_per_mol": 62}
{"isomer": "C/N=C(/Cc1ccc(N)cc1)C(=O)OC", "enthalpy_above_the_lowest_of_these_kj_per_mol": 82}
{"isomer": "CC(=O)NC[C@H](Cc1ccccc1)N=O", "enthalpy_above_the_lowest_of_these_kj_per_mol": 207}
{"isomer": "CC(=O)C[C@H](Cc1ccc(N)cc1)N=O", "enthalpy_above_the_lowest_of_these_kj_per_mol": 235}
{"isomer": "CC/C(Cc1ccc([N+](=O)[O-])cc1)=N\\C", "enthalpy_above_the_lowest_of_these_kj_per_mol": 339}
{"isomer": "C=C[C@H](CN)Cc1ccc([N+](=O)[O-])cc1", "enthalpy_above_the_lowest_of_these_kj_per_mol": 356}

### C13H14O4 (±1.1 kJ/mol)

{"isomer": "CC(=O)OCOC(=O)/C=C/Cc1ccccc1", "enthalpy_above_the_lowest_of_these_kj_per_mol": 0}
{"isomer": "CC(=O)OCOC(=O)/C=C\\Cc1ccccc1", "enthalpy_above_the_lowest_of_these_kj_per_mol": 7}

### C11H11NS2 (±1 kJ/mol)

{"isomer": "C=C[C@H](CC#N)S/C=C/c1cccs1", "enthalpy_above_the_lowest_of_these_kj_per_mol": 0}
{"isomer": "C=C[C@H](CC#N)S/C=C\\c1cccs1", "enthalpy_above_the_lowest_of_these_kj_per_mol": 3}

### C11H12O5 (±3 kJ/mol)

{"isomer": "CC(=O)OCOC(=O)c1cccc(CO)c1", "enthalpy_above_the_lowest_of_these_kj_per_mol": 0}
{"isomer": "COc1ccc(CC(=O)OCC(=O)O)cc1", "enthalpy_above_the_lowest_of_these_kj_per_mol": 18}
{"isomer": "COC(=O)COC(=O)c1cccc(OC)c1", "enthalpy_above_the_lowest_of_these_kj_per_mol": 52}

### C13H21N5O (±3 kJ/mol)

{"isomer": "N[C@H](NC(=O)[C@@]12CCCC[C@@H]1CCN2)n1ccnc1", "enthalpy_above_the_lowest_of_these_kj_per_mol": 0}
{"isomer": "CC(=O)Nc1nc(C[C@H]2CCNC2)cc(N(C)C)n1", "enthalpy_above_the_lowest_of_these_kj_per_mol": 0}
{"isomer": "CN[C@H]1CC[C@@H](/N=C/n2ccnc2)[C@@H](NC(C)=O)C1", "enthalpy_above_the_lowest_of_these_kj_per_mol": 53}
{"isomer": "CNc1nccc(CCN2CC[C@H]3OCNC[C@@H]32)n1", "enthalpy_above_the_lowest_of_these_kj_per_mol": 125}
{"isomer": "c1ncnc(CO[C@]23CCCNCC[C@H]2NCC3)n1", "enthalpy_above_the_lowest_of_these_kj_per_mol": 170}
{"isomer": "COc1nnc(CN/C=N/[C@H]2CC[C@@H]3CC[C@@H]3C2)[nH]1", "enthalpy_above_the_lowest_of_these_kj_per_mol": 192}
{"isomer": "C[C@H](c1cnnc(CO)n1)[C@H]1CNC[C@H]2NCC[C@@H]12", "enthalpy_above_the_lowest_of_these_kj_per_mol": 202}
{"isomer": "C[C@H]1C[C@]2(/N=C/c3nnco3)NCC[C@]12CN(C)C", "enthalpy_above_the_lowest_of_these_kj_per_mol": 303}